# Calculated geometry (isolated molecules, Å, at the energy minimum)

## NC(=O)[C@@H]1CS[C@@H]1C(=O)Nc1cnoc1F, C8H8FN3O3S

Rotational constants (GHz): 0.761, 0.296, 0.258

24
NC(=O)[C@@H]1CS[C@@H]1C(=O)Nc1cnoc1F C8H8FN3O3S
S -1.300 2.482 0.191
O 2.812 1.454 -0.987
H -1.544 1.140 -1.875
H 1.082 2.305 0.783
H -1.054 0.437 1.407
C -0.737 -2.961 1.024
H -0.680 -3.283 0.000
N -0.710 -3.846 1.989
O -0.804 -3.114 3.184
N -0.904 -0.405 0.867
H 0.793 3.757 -0.202
H 0.383 2.441 -2.169
C 0.507 2.725 -0.037
C -0.853 -0.261 -0.474
C 1.776 1.030 -1.465
C 0.495 1.826 -1.276
O -0.754 -1.201 -1.253
C -0.892 1.158 -1.006
H 0.829 -0.556 -2.352
H 2.550 -0.610 -2.322
C -0.880 -1.835 2.859
C -0.846 -1.633 1.523
N 1.706 -0.067 -2.256
F -0.975 -0.983 3.847

## FC(F)(F)O[C@@H]1OCC[C@H]1Cl, C5H6ClF3O2

Rotational constants (GHz): 1.854, 0.561, 0.511

17
FC(F)(F)O[C@@H]1OCC[C@H]1Cl C5H6ClF3O2
C 0.085 -0.602 0.350
H 1.034 -0.399 -2.505
H -2.053 -0.364 -0.022
C -1.134 -0.567 -0.557
C 0.541 0.435 2.425
H -0.916 1.476 -1.116
O -0.103 0.515 1.249
O 1.181 -0.414 -0.461
F 0.103 -0.591 3.167
C -0.715 0.500 -1.554
C 0.788 0.259 -1.674
F 1.855 0.275 2.289
H -1.239 0.415 -2.501
H 0.208 -1.514 0.928
H 1.356 1.182 -1.761
F 0.318 1.552 3.093
Cl -1.307 -2.156 -1.349